Isomers (calculated, gas phase, 298.15 K)

C6H7F3O4 (±2 kJ/mol):

| isomer | enthalpy above the lowest of these (kJ/mol) |
| --- | --- |
| O=C(O)CCC(=O)COC(F)(F)F | 0 |
| CC(=O)OCC(=O)COC(F)(F)F | 49 |
| COC(=O)CC(=O)COC(F)(F)F | 54 |
| CO/C(O)=C/C(=O)COC(F)(F)F | 83 |
| O=C(/C=C(\O)CO)COC(F)(F)F | 90 |

C2H6N2S (±0.6 kJ/mol):

| isomer | enthalpy above the lowest of these (kJ/mol) |
| --- | --- |
| N[C@@H]1C[N@@]1S | 0 |
| N[C@@H]1C[N@]1S | 7 |